Bond strengths of O=C(C=CC1CO1)OC[SiH3], computed (gas phase, 298.15 K, ±0.02 eV):

| bond | radicals formed | bond dissociation enthalpy (eV) |
| --- | --- | --- |
| C-H | O=C([C]=CC1CO1)OC[SiH3] + [H] | 4.909 |
| C-H | O=C(C=[C]C1CO1)OC[SiH3] + [H] | 4.817 |
| C-C | [CH]=CC(=O)OC[SiH3] + [CH]1CO1 | 4.763 |
| C-C | O=[C]OC[SiH3] + [CH]=CC1CO1 | 4.640 |
| C-H | O=C(C=CC1[CH]O1)OC[SiH3] + [H] | 4.532 |
| C-H | O=C(C=CC1CO1)O[CH][SiH3] + [H] | 4.050 |
| C-O | O=[C]C=CC1CO1 + [O]C[SiH3] | 4.043 |
| Si-H | O=C(C=CC1CO1)OC[SiH2] + [H] | 4.015 |
| C-H | O=C(C=C[C]1CO1)OC[SiH3] + [H] | 3.885 |
| C-O | [O]C(=O)C=CC1CO1 + [CH2][SiH3] | 3.601 |
| C-Si | [CH2]OC(=O)C=CC1CO1 + [SiH3] | 3.525 |